Conformers, computed (isolated molecules, atoms numbered as in the SMILES, hydrogens last, machine-learned potential, ±0.1 kcal/mol):

CN(CB(O)O)c1nncnc1C(F)(F)F

conformer: shape | energy above the lowest (kcal/mol)
1: C1-N2-C3-B4 -84°; N2-C3-B4-O5 114°; C3-B4-O5-H22 179°; C3-B4-O6-H23 0°; C1-N2-C7-N8 149°; hydrogen bond O6-H···N8 1.96 Å | 0.00
2: C1-N2-C3-B4 -113°; N2-C3-B4-O5 -68°; C3-B4-O5-H22 1°; C3-B4-O6-H23 179°; C1-N2-C7-N8 -170°; hydrogen bond O5-H···N8 1.96 Å | 1.18
3: C1-N2-C3-B4 -79°; N2-C3-B4-O5 -62°; C3-B4-O5-H22 -3°; C3-B4-O6-H23 0°; C1-N2-C7-N8 146°; hydrogen bond O5-H···N8 1.97 Å | 3.55
4: C1-N2-C3-B4 -158°; N2-C3-B4-O5 -150°; C3-B4-O5-H22 12°; C3-B4-O6-H23 -3°; C1-N2-C7-N8 -140° | 3.71
5: C1-N2-C3-B4 -63°; N2-C3-B4-O5 -16°; C3-B4-O5-H22 -177°; C3-B4-O6-H23 176°; C1-N2-C7-N8 -157° | 6.74

CN(CB(O)OC(C)(C)C)c1nnn[nH]1

1: C1-N2-C3-B4 -74°; N2-C3-B4-O5 -63°; C3-B4-O5-H21 -2°; C3-B4-O6-C7 178°; B4-O6-C7-C8 63°; hydrogen bond O5-H···N12 1.94 Å | 0.00
2: C1-N2-C3-B4 80°; N2-C3-B4-O5 176°; C3-B4-O5-H21 1°; C3-B4-O6-C7 174°; B4-O6-C7-C8 62° | 3.34
3: C1-N2-C3-B4 -83°; N2-C3-B4-O5 -168°; C3-B4-O5-H21 -180°; C3-B4-O6-C7 -165°; B4-O6-C7-C8 169° | 3.68
4: C1-N2-C3-B4 85°; N2-C3-B4-O5 -23°; C3-B4-O5-H21 176°; C3-B4-O6-C7 -177°; B4-O6-C7-C8 60° | 4.86
5: C1-N2-C3-B4 135°; N2-C3-B4-O5 82°; C3-B4-O5-H21 -177°; C3-B4-O6-C7 175°; B4-O6-C7-C8 -179°; hydrogen bond N15-H···O5 2.00 Å | 5.13

CN(CBr)[C@]1(C(F)(F)Cl)CS[C@](F)(Cl)N[C@H]1S

1: C1-N2-C3-Br4 69°; C1-N2-C5-C6 112°; N2-C5-C6-F7 172°; N15-C16-S17-H27 65° | 0.00
2: C1-N2-C3-Br4 75°; C1-N2-C5-C6 -37°; N2-C5-C6-F7 173°; N15-C16-S17-H27 64° | 2.27
3: C1-N2-C3-Br4 -90°; C1-N2-C5-C6 -92°; N2-C5-C6-F7 50°; N15-C16-S17-H27 -79° | 3.17
4: C1-N2-C3-Br4 62°; C1-N2-C5-C6 -92°; N2-C5-C6-F7 -170°; N15-C16-S17-H27 -156°; N2 on C5 axial; C6 on C5 equatorial; F13 on C12 axial; Cl14 on C12 equatorial; S17 on C16 axial | 3.33
5: C1-N2-C3-Br4 63°; C1-N2-C5-C6 -93°; N2-C5-C6-F7 -52°; N15-C16-S17-H27 59°; N2 on C5 axial; C6 on C5 equatorial; F13 on C12 axial; Cl14 on C12 equatorial; S17 on C16 axial | 4.08

CN(CBr)[C@]1(C(F)(F)Cl)CS[C@](F)(Cl)N[C@@H]1S

1: C1-N2-C3-Br4 -81°; C1-N2-C5-C6 62°; N2-C5-C6-F7 164°; N15-C16-S17-H27 -78°; N2 on C5 axial; C6 on C5 equatorial; F13 on C12 axial; Cl14 on C12 equatorial; S17 on C16 equatorial | 0.00
2: C1-N2-C3-Br4 57°; C1-N2-C5-C6 47°; N2-C5-C6-F7 -73°; N15-C16-S17-H27 79° | 0.54
3: C1-N2-C3-Br4 68°; C1-N2-C5-C6 -93°; N2-C5-C6-F7 171°; N15-C16-S17-H27 -66°; N2 on C5 axial; C6 on C5 equatorial; F13 on C12 axial; Cl14 on C12 equatorial; S17 on C16 equatorial | 2.71
4: C1-N2-C3-Br4 -81°; C1-N2-C5-C6 48°; N2-C5-C6-F7 -73°; N15-C16-S17-H27 -96° | 3.48

CN(CBr)[C@]1(COC=O)C[C@@H](N)[C@H](Cl)O[C@H]1O

1: C1-N2-C3-Br4 -66°; C1-N2-C5-C6 -160°; N2-C5-C6-O7 -83°; C5-C6-O7-C8 -144°; C6-O7-C8-O9 3°; N2 on C5 equatorial; C6 on C5 axial; N12 on C11 axial; Cl14 on C13 axial; O17 on C16 equatorial | 0.00
2: C1-N2-C3-Br4 60°; C1-N2-C5-C6 152°; N2-C5-C6-O7 -70°; C5-C6-O7-C8 173°; C6-O7-C8-O9 0° | 0.66
3: C1-N2-C3-Br4 -72°; C1-N2-C5-C6 -73°; N2-C5-C6-O7 -63°; C5-C6-O7-C8 104°; C6-O7-C8-O9 2° | 0.70
4: C1-N2-C3-Br4 58°; C1-N2-C5-C6 -90°; N2-C5-C6-O7 -77°; C5-C6-O7-C8 -109°; C6-O7-C8-O9 2°; N2 on C5 axial; C6 on C5 equatorial; N12 on C11 equatorial; Cl14 on C13 equatorial; O17 on C16 axial | 1.36
5: C1-N2-C3-Br4 60°; C1-N2-C5-C6 29°; N2-C5-C6-O7 -76°; C5-C6-O7-C8 179°; C6-O7-C8-O9 -2°; N2 on C5 axial; C6 on C5 equatorial; N12 on C11 equatorial; Cl14 on C13 equatorial; O17 on C16 axial | 2.65

CN(CBr)CC[C@H]1CNC[C@@H]1SCNN

1: C1-N2-C3-Br4 67°; C1-N2-C5-C6 84°; N2-C5-C6-C7 70°; C5-C6-C7-C8 81°; C10-C11-S12-C13 -68° | 0.00
2: C1-N2-C3-Br4 -67°; C1-N2-C5-C6 -165°; N2-C5-C6-C7 170°; C5-C6-C7-C8 -66°; C10-C11-S12-C13 -172° | 0.28
3: C1-N2-C3-Br4 69°; C1-N2-C5-C6 169°; N2-C5-C6-C7 -63°; C5-C6-C7-C8 83°; C10-C11-S12-C13 -72° | 2.84
4: C1-N2-C3-Br4 -70°; C1-N2-C5-C6 -165°; N2-C5-C6-C7 -156°; C5-C6-C7-C8 -53°; C10-C11-S12-C13 79° | 3.02
5: C1-N2-C3-Br4 67°; C1-N2-C5-C6 65°; N2-C5-C6-C7 173°; C5-C6-C7-C8 68°; C10-C11-S12-C13 -69° | 3.18